Relaxed molecules: computed positions (Å); atoms in the order of the SMILES, hydrogens last

CC(=O)Oc1ncccc1CC(=O)O

atom,x (Å),y (Å),z (Å)
C1,1.363,-0.905,2.925
C2,0.752,-1.045,1.570
O3,1.139,-1.735,0.671
O4,-0.338,-0.221,1.451
C5,-1.001,-0.289,0.237
N6,-1.898,-1.241,0.118
C7,-2.574,-1.296,-1.035
C8,-2.368,-0.405,-2.077
C9,-1.419,0.597,-1.913
C10,-0.705,0.675,-0.726
C11,0.328,1.739,-0.469
C12,1.730,1.181,-0.411
O13,2.452,1.217,0.551
O14,2.088,0.626,-1.580
H15,1.777,0.099,3.009
H16,2.152,-1.639,3.041
H17,0.603,-1.030,3.692
H18,-3.305,-2.088,-1.118
H19,-2.939,-0.490,-2.990
H20,-1.230,1.313,-2.701
H21,0.143,2.240,0.477
H22,0.292,2.472,-1.274
H23,2.956,0.226,-1.444

COC(=O)C1=CCC[C@@H]1C(C)=O

atom,x (Å),y (Å),z (Å)
C1,-2.766,2.586,-0.482
O2,-2.137,1.516,0.231
C3,-1.150,0.908,-0.443
O4,-0.820,1.219,-1.565
C5,-0.509,-0.173,0.321
C6,-0.737,-0.490,1.601
C7,0.153,-1.604,2.065
C8,0.748,-2.144,0.750
C9,0.599,-1.005,-0.283
C10,1.876,-0.170,-0.385
C11,2.345,0.202,-1.761
O12,2.468,0.157,0.621
H13,-3.190,2.221,-1.414
H14,-3.543,2.955,0.176
H15,-2.044,3.367,-0.702
H16,-1.450,0.020,2.230
H17,-0.391,-2.365,2.624
H18,0.928,-1.203,2.719
H19,0.165,-3.000,0.410
H20,1.783,-2.459,0.863
H21,0.328,-1.370,-1.274
H22,3.227,0.833,-1.699
H23,1.538,0.709,-2.289
H24,2.578,-0.707,-2.318

CC(C)(C)CC[C@@H](Cl)C1CC1

C7 [C@@H]: H25, Cl8, C9 clockwise seen from C6

atom,x (Å),y (Å),z (Å)
C1,0.861,0.398,-2.448
C2,-0.440,0.942,-1.859
C3,-1.613,0.082,-2.324
C4,-0.646,2.371,-2.361
C5,-0.373,0.988,-0.326
C6,-0.186,-0.354,0.366
C7,-0.041,-0.253,1.874
Cl8,-1.555,0.423,2.597
C9,0.258,-1.570,2.517
C10,0.945,-1.602,3.845
C11,1.698,-1.996,2.605
H12,0.840,0.461,-3.537
H13,1.717,0.975,-2.094
H14,1.020,-0.647,-2.183
H15,-1.713,0.130,-3.410
H16,-1.480,-0.964,-2.052
H17,-2.550,0.431,-1.883
H18,-0.701,2.395,-3.450
H19,-1.572,2.792,-1.964
H20,0.178,3.014,-2.049
H21,0.452,1.650,-0.038
H22,-1.289,1.453,0.047
H23,-1.020,-1.025,0.147
H24,0.723,-0.843,0.006
H25,0.734,0.469,2.134
H26,-0.473,-2.342,2.320
H27,1.185,-0.650,4.297
H28,0.667,-2.378,4.541
H29,1.927,-3.040,2.453
H30,2.445,-1.309,2.232

CN(C)[C@@H]1CO[C@H](OS(=O)(=O)O)C1

C7 [C@H]: H23, O8, C13 anticlockwise seen from O6

atom,x (Å),y (Å),z (Å)
C1,1.416,-2.410,-0.982
N2,0.350,-1.452,-1.236
C3,0.156,-1.314,-2.672
C4,0.662,-0.168,-0.638
C5,0.833,-0.248,0.873
O6,0.579,1.093,1.318
C7,-0.490,1.588,0.557
O8,-1.745,1.281,1.206
S9,-1.987,1.986,2.608
O10,-3.302,1.674,2.992
O11,-1.517,3.321,2.516
O12,-1.032,1.162,3.538
C13,-0.485,0.844,-0.772
H14,1.524,-2.584,0.087
H15,1.163,-3.358,-1.452
H16,2.384,-2.072,-1.383
H17,1.054,-0.926,-3.176
H18,-0.674,-0.644,-2.878
H19,-0.081,-2.288,-3.094
H20,1.583,0.256,-1.072
H21,0.099,-0.938,1.298
H22,1.832,-0.507,1.208
H23,-0.394,2.668,0.511
H24,-0.146,1.193,3.135
H25,-1.430,0.317,-0.891
H26,-0.352,1.531,-1.603